Conformers, computed (isolated molecules, atoms numbered as in the SMILES, hydrogens last, machine-learned potential, ±0.004 eV)

CC/C=C/C=C/C=C/P(C)C:

| conformer | shape | ΔE (eV) |
| --- | --- | --- |
| 1 | C1-C2-C3-C4 118°; C3-C4-C5-C6 180°; C5-C6-C7-C8 180°; C7-C8-P9-C10 130° | 0.000 |
| 2 | C1-C2-C3-C4 0°; C3-C4-C5-C6 180°; C5-C6-C7-C8 -180°; C7-C8-P9-C10 132° | 0.005 |
| 3 | C1-C2-C3-C4 0°; C3-C4-C5-C6 -180°; C5-C6-C7-C8 180°; C7-C8-P9-C10 -51° | 0.127 |
| 4 | C1-C2-C3-C4 -121°; C3-C4-C5-C6 180°; C5-C6-C7-C8 5°; C7-C8-P9-C10 -134° | 0.140 |
| 5 | C1-C2-C3-C4 0°; C3-C4-C5-C6 -28°; C5-C6-C7-C8 180°; C7-C8-P9-C10 -131° | 0.144 |

CC/C=C/C=C/C=C/[S@](C)=O:

| conformer | shape | ΔE (eV) |
| --- | --- | --- |
| 1 | C1-C2-C3-C4 -119°; C3-C4-C5-C6 180°; C5-C6-C7-C8 179°; C7-C8-S9-C10 118° | 0.000 |
| 2 | C1-C2-C3-C4 0°; C3-C4-C5-C6 -180°; C5-C6-C7-C8 179°; C7-C8-S9-C10 119° | 0.004 |
| 3 | C1-C2-C3-C4 120°; C3-C4-C5-C6 -180°; C5-C6-C7-C8 -179°; C7-C8-S9-C10 -123° | 0.060 |
| 4 | C1-C2-C3-C4 -119°; C3-C4-C5-C6 180°; C5-C6-C7-C8 -180°; C7-C8-S9-C10 -122° | 0.060 |
| 5 | C1-C2-C3-C4 0°; C3-C4-C5-C6 180°; C5-C6-C7-C8 -179°; C7-C8-S9-C10 -122° | 0.063 |

CC/C=C/C=C/C=C\[S@](C)=O:

| conformer | shape | ΔE (eV) |
| --- | --- | --- |
| 1 | C1-C2-C3-C4 -122°; C3-C4-C5-C6 178°; C5-C6-C7-C8 176°; C7-C8-S9-C10 -113° | 0.000 |
| 2 | C1-C2-C3-C4 -1°; C3-C4-C5-C6 179°; C5-C6-C7-C8 177°; C7-C8-S9-C10 -115° | 0.002 |
| 3 | C1-C2-C3-C4 117°; C3-C4-C5-C6 180°; C5-C6-C7-C8 -180°; C7-C8-S9-C10 122° | 0.002 |
| 4 | C1-C2-C3-C4 -1°; C3-C4-C5-C6 180°; C5-C6-C7-C8 -180°; C7-C8-S9-C10 122° | 0.006 |